## Interaction energies, computed (isolated molecules, molecules kept rigid in the shapes that they have in contact, zero with the same shapes far apart, ±0.1 kcal/mol)

### O=C[O-] and CCl, O···C

distance (Å): interaction energy (kcal/mol)
2.48: -9.4
2.68: -12.2
2.88: -12.9
3.08: -12.5
3.28: -11.6
3.58: -10.1
3.88: -8.7
4.38: -6.7
4.88: -5.3
5.88: -3.5
6.88: -2.5
8.88: -1.5

### OC(O)S and CN, H···N

1.39: -4.0
1.59: -10.5
1.79: -12.0
1.99: -11.2
2.19: -9.6
2.49: -7.2
2.79: -5.1
3.29: -2.8
3.79: -1.6
4.79: -0.6
5.79: -0.2
7.79: 0.0

### ClC[SiH2]C1CC1 and S, Cl···S

3.52: -1.6
3.72: -2.7
3.92: -3.0
4.12: -2.9
4.32: -2.5
4.62: -1.9
4.92: -1.5
5.42: -0.9
5.92: -0.5
6.92: -0.2
7.92: -0.1
9.92: 0.0

### CS/C=N/CS and ClC(Cl)Cl, S···Cl

3.48: -4.3
3.68: -6.1
3.88: -6.6
4.08: -6.3
4.28: -5.8
4.58: -4.8
4.88: -3.8
5.38: -2.5
5.88: -1.6
6.88: -0.7
7.88: -0.3
9.88: -0.1

### C[N+](=O)[O-] and C=CC=O, N···O

2.61: -3.8
2.81: -5.8
3.01: -6.3
3.21: -6.0
3.41: -5.4
3.71: -4.4
4.01: -3.5
4.51: -2.3
5.01: -1.6
6.01: -0.8
7.01: -0.5
9.01: -0.2

### FC[C@@H]1C=CC1 and C=C, C···C

3.34: -0.8
3.54: -1.8
3.74: -2.0
3.94: -1.9
4.14: -1.7
4.44: -1.2
4.74: -0.9
5.24: -0.5
5.74: -0.3
6.74: -0.1
7.74: 0.0
9.74: 0.0